# Calculated isomers of C9H16N2O (gas phase, 298.15 K, ±0.2 kcal/mol)

isomer: ΔH relative to the lowest isomer listed (kcal/mol)
- NC(=O)[C@@H]1CC[C@@H]2CCN[C@H]2C1: 2.0
- NC(=O)[C@@H]1CC[C@H]2CCN[C@@H]2C1: 1.3
- NC(=O)[C@@H]1CC[C@@H]2CCN[C@@H]2C1: 1.1
- NC(=O)[C@@H]1CC[C@H]2CCN[C@H]2C1: 0.0